**Electron affinities of radicals, computed (gas phase, 298.15 K, from a machine-learned potential, ±2 kJ/mol)**

radical	anion	electron affinity (kJ/mol)
[CH2]C(=O)N1CCCC1=O	[CH2-]C(=O)N1CCCC1=O	189
CC(=O)N1CC[CH]C1=O	CC(=O)N1CC[CH-]C1=O	198
CC(C)(C)C1CCCCC1[N]Cc1ccccc1	CC(C)(C)C1CCCCC1[N-]Cc1ccccc1	130
CC(=O)[N]c1cccc(OC(C)=O)c1O	CC(=O)[N-]c1cccc(OC(C)=O)c1O	310
[CH2]C(=O)Oc1cccc(NC(C)=O)c1O	[CH2-]C(=O)Oc1cccc(NC(C)=O)c1O	281
CC(=O)Nc1cccc(OC(C)=O)c1[O]	CC(=O)Nc1cccc(OC(C)=O)c1[O-]	258
[C]#CN1CC(C(C)C)CC1=O	[C-]#CN1CC(C(C)C)CC1=O	267
C#CN1CC(C(C)C)[CH]C1=O	C#CN1CC(C(C)C)[CH-]C1=O	188
[CH2]C(=O)c1nc(N)co1	[CH2-]C(=O)c1nc(N)co1	207
CC(=O)c1nc([NH])co1	CC(=O)c1nc([NH-])co1	181